Reaction energies, calculated (isolated molecules, 298.15 K, machine-learned potential, ±0.03 eV):

reaction: type | heat of reaction (eV) | Gibbs energy of reaction (eV)
- C[SiH2]C(C)CBr -> C=C(C)[SiH2]C + hydrogen bromide, Br: reverse of the addition of hydrogen bromide to the C=C bond | 0.666 | 0.199
- C[SiH2]C(C)C -> C=C(C)[SiH2]C + hydrogen, [H][H]: reverse of the hydrogenation of the C=C bond | 1.200 | 0.820
- C=C(CCl)[SiH2]C + hydrogen chloride, Cl -> C=C(C)[SiH2]C + chlorine, ClCl: reverse of the chlorination of a saturated carbon | 1.203 | 1.174
- C[SiH2]C(C)(C)Br -> C=C(C)[SiH2]C + hydrogen bromide, Br: reverse of the addition of hydrogen bromide to the C=C bond | 0.806 | 0.319
- C=C[SiH2]C + ethane, CC -> C=C(C)[SiH2]C + methane, C: reverse of the exchange of groups with methane | -0.216 | -0.188
- C[SiH2]C(C)CO -> C=C(C)[SiH2]C + water, O: reverse of the addition of water to the C=C bond | 0.263 | -0.216
- C[SiH2]C(C)(C)Cl -> C=C(C)[SiH2]C + hydrogen chloride, Cl: reverse of the addition of hydrogen chloride to the C=C bond | 0.700 | 0.218
- C[SiH2]C(C)(Br)CBr -> C=C(C)[SiH2]C + bromine, BrBr: reverse of the addition of bromine to the C=C bond | 1.266 | 0.749
- ClC1CC2COCNC2N1 + hydrogen chloride, Cl -> C1CC2COCNC2N1 + chlorine, ClCl: reverse of the chlorination of a saturated carbon | 1.571 | 1.548
- ClC1CNC2NCOCC12 + hydrogen chloride, Cl -> C1CC2COCNC2N1 + chlorine, ClCl: reverse of the chlorination of a saturated carbon | 1.226 | 1.206
- Nc1cc([N+](=O)[O-])c(N)[nH]1 + water, O -> Nc1ccc(N)[nH]1 + nitric acid, O[N+](=O)[O-]: reverse of the nitration of the aromatic ring with nitric acid | 1.597 | 1.503
- Nc1cc(Cl)c(N)[nH]1 + hydrogen chloride, Cl -> Nc1ccc(N)[nH]1 + chlorine, ClCl: reverse of the chlorination of the aromatic ring | 1.247 | 1.249
- ClCCOc1cnns1 + hydrogen chloride, Cl -> CCOc1cnns1 + chlorine, ClCl: reverse of the chlorination of a saturated carbon | 1.116 | 1.100
- CCOc1snnc1Cl + hydrogen chloride, Cl -> CCOc1cnns1 + chlorine, ClCl: reverse of the chlorination of the aromatic ring | 1.115 | 1.107
- CC(Cl)Oc1cnns1 + hydrogen chloride, Cl -> CCOc1cnns1 + chlorine, ClCl: reverse of the chlorination of a saturated carbon | 1.328 | 1.289
- CCOc1snnc1[N+](=O)[O-] + water, O -> CCOc1cnns1 + nitric acid, O[N+](=O)[O-]: reverse of the nitration of the aromatic ring with nitric acid | 0.941 | 0.890
- ethane, CC + COc1cnns1 -> CCOc1cnns1 + methane, C: reverse of the exchange of groups with methane | -0.272 | -0.241
- OCC([SiH3])CCl + hydrogen chloride, Cl -> CC([SiH3])CO + chlorine, ClCl: reverse of the chlorination of a saturated carbon | 1.290 | 1.261
- C=C(C)[SiH3] + water, O -> CC([SiH3])CO: reverse of the loss of water | -0.265 | 0.208
- ethanol, CCO + CC[SiH3] -> CC([SiH3])CO + methane, C: reverse of the exchange of groups with methane | -0.099 | -0.013
- CC(C)[SiH3] + methanol, CO -> CC([SiH3])CO + methane, C: reverse of the exchange of groups with methane | -0.249 | -0.173
- CC([SiH3])C(O)Cl + hydrogen chloride, Cl -> CC([SiH3])CO + chlorine, ClCl: reverse of the chlorination of a saturated carbon | 1.517 | 1.477
- CC([SiH3])C=O + hydrogen, [H][H] -> CC([SiH3])CO: reverse of the loss of hydrogen from the alcohol | -0.632 | -0.259
- FCC1CC(Cl)C1 + hydrogen chloride, Cl -> fluoromethylcyclobutane, FCC1CCC1 + chlorine, ClCl: reverse of the chlorination of a saturated carbon | 1.383 | 1.363
- methylcyclobutane, CC1CCC1 + fluoromethane, CF -> fluoromethylcyclobutane, FCC1CCC1 + methane, C: reverse of the exchange of groups with methane | -0.266 | -0.212
- CCCCCF -> fluoromethylcyclobutane, FCC1CCC1 + hydrogen, [H][H]: reverse of the opening of the four-membered ring with hydrogen | 1.477 | 1.181
- CCC(C)CF -> fluoromethylcyclobutane, FCC1CCC1 + hydrogen, [H][H]: reverse of the opening of the four-membered ring with hydrogen | 1.523 | 1.215
- FCC1CCC1Cl + hydrogen chloride, Cl -> fluoromethylcyclobutane, FCC1CCC1 + chlorine, ClCl: reverse of the chlorination of a saturated carbon | 1.414 | 1.395
- CC(N)(Cl)N=O + hydrogen chloride, Cl -> CC(N)N=O + chlorine, ClCl: reverse of the chlorination of a saturated carbon | 1.370 | 1.330
- ethane, CC + NCN=O -> CC(N)N=O + methane, C: reverse of the exchange of groups with methane | -0.278 | -0.244
- NC(CCl)N=O + hydrogen chloride, Cl -> CC(N)N=O + chlorine, ClCl: reverse of the chlorination of a saturated carbon | 1.088 | 1.070
- O=[N+]([O-])C1CCC(Cl)NC1 + hydrogen chloride, Cl -> O=[N+]([O-])C1CCCNC1 + chlorine, ClCl: reverse of the chlorination of a saturated carbon | 1.521 | 1.506
- O=[N+]([O-])C1(Cl)CCCNC1 + hydrogen chloride, Cl -> O=[N+]([O-])C1CCCNC1 + chlorine, ClCl: reverse of the chlorination of a saturated carbon | 1.183 | 1.143
- NC1CCCNC1 + 2 water, O -> O=[N+]([O-])C1CCCNC1 + 3 hydrogen, [H][H]: reverse of the reduction of the nitro group with hydrogen | 4.458 | 4.307
- ethane, CC + CCCNCC(C)C -> CCCNCC(C)(C)C + methane, C: reverse of the exchange of groups with methane | -0.224 | -0.162
- CCCNC(Cl)C(C)(C)C + hydrogen chloride, Cl -> CCCNCC(C)(C)C + chlorine, ClCl: reverse of the chlorination of a saturated carbon | 1.583 | 1.545
- CCC(Cl)NCC(C)(C)C + hydrogen chloride, Cl -> CCCNCC(C)(C)C + chlorine, ClCl: reverse of the chlorination of a saturated carbon | 1.579 | 1.521
- COc1nc(N)ccc1Cl + hydrogen chloride, Cl -> COc1cccc(N)n1 + chlorine, ClCl: reverse of the chlorination of the aromatic ring | 1.161 | 1.142
- COc1ccc([N+](=O)[O-])c(N)n1 + water, O -> COc1cccc(N)n1 + nitric acid, O[N+](=O)[O-]: reverse of the nitration of the aromatic ring with nitric acid | 1.467 | 1.409
- COc1nc(N)ccc1[N+](=O)[O-] + water, O -> COc1cccc(N)n1 + nitric acid, O[N+](=O)[O-]: reverse of the nitration of the aromatic ring with nitric acid | 1.126 | 1.070
- Nc1cccc(OCCl)n1 + hydrogen chloride, Cl -> COc1cccc(N)n1 + chlorine, ClCl: reverse of the chlorination of a saturated carbon | 1.302 | 1.278
- COc1cc(Cl)cc(N)n1 + hydrogen chloride, Cl -> COc1cccc(N)n1 + chlorine, ClCl: reverse of the chlorination of the aromatic ring | 1.287 | 1.266
- acetic acid, CC(=O)O + CON1CC1O -> CON1CC1OC(C)=O + water, O: reverse of the hydrolysis of the C(=O)-O bond | -0.121 | -0.069
- CC(=O)OC1CN1OCCl + hydrogen chloride, Cl -> CON1CC1OC(C)=O + chlorine, ClCl: reverse of the chlorination of a saturated carbon | 1.296 | 1.271
- ethane, CC + CON1CC1OC=O -> CON1CC1OC(C)=O + methane, C: reverse of the exchange of groups with methane | -0.452 | -0.442
- CON1CC1(Cl)OC(C)=O + hydrogen chloride, Cl -> CON1CC1OC(C)=O + chlorine, ClCl: reverse of the chlorination of a saturated carbon | 1.083 | 1.036
- CCc1ccon1 + formic acid, O=CO -> O=C(O)Cc1ccon1 + methane, C: reverse of the exchange of groups with methane | -0.343 | -0.257
- CNC(=O)Cc1ccon1 + water, O -> O=C(O)Cc1ccon1 + methylamine, CN: reverse of the condensation of the acid with methylamine | 0.354 | 0.330
- O=C(O)Cc1nocc1[N+](=O)[O-] + water, O -> O=C(O)Cc1ccon1 + nitric acid, O[N+](=O)[O-]: reverse of the nitration of the aromatic ring with nitric acid | 1.084 | 1.004
- O=C(O)C(Cl)c1ccon1 + hydrogen chloride, Cl -> O=C(O)Cc1ccon1 + chlorine, ClCl: reverse of the chlorination of a saturated carbon | 0.999 | 0.972
- O=C(O)Cc1cc([N+](=O)[O-])on1 + water, O -> O=C(O)Cc1ccon1 + nitric acid, O[N+](=O)[O-]: reverse of the nitration of the aromatic ring with nitric acid | 0.903 | 0.845
- O=C(O)Cc1nocc1Cl + hydrogen chloride, Cl -> O=C(O)Cc1ccon1 + chlorine, ClCl: reverse of the chlorination of the aromatic ring | 1.065 | 1.039